Torsional profiles, computed (gas phase, the rest relaxed at each angle, atoms numbered as in the SMILES, hydrogens last, from a machine-learned potential, ±0.1 kcal/mol)

N#C[C@H]1CC[C@@H](CCl)CC1:

C5-C6-C7-Cl8 angle (degrees)	torsional energy (kcal/mol)
0	5.8
60	0.0
120	6.2
180	0.1
240	4.1
300	0.0

C/C(=C/C(F)(F)F)C(C)C:

C1-C2-C8-C9 angle (degrees)	torsional energy (kcal/mol)
0	3.8
60	0.1
120	3.5
180	5.8
240	3.5
300	0.1

C=C(C)[C@@H]1CS1:

C1-C2-C4-C5 angle (degrees)	torsional energy (kcal/mol)
0	1.9
60	1.8
120	2.6
180	1.2
240	1.0
300	2.5

NC(=O)C1=CCCS1(=O)=O:

N1-C2-C4-C5 angle (degrees)	torsional energy (kcal/mol)
0	7.7
60	7.3
120	2.8
180	0.3
240	2.8
300	7.3